# Geometry, computed (gas phase, Å, at the energy minimum)

## O=C[C@@H]1C[C@@H](C(=O)O)C[C@H]2CCCC[C@@H]21, C12H18O3

Rotational constants (GHz): 0.964, 0.408, 0.333

33
O=C[C@@H]1C[C@@H](C(=O)O)C[C@H]2CCCC[C@@H]21 C12H18O3
O 1.269 2.961 0.160
C 0.646 2.398 -0.710
C -0.602 1.578 -0.484
C -1.111 1.682 0.950
C -0.227 0.917 1.926
C -0.800 0.970 3.316
O -1.916 1.313 3.613
O 0.093 0.553 4.240
C -0.065 -0.543 1.492
C 0.478 -0.651 0.072
C 0.611 -2.115 -0.341
C 1.085 -2.275 -1.780
C 0.167 -1.524 -2.737
C 0.084 -0.053 -2.348
C -0.415 0.108 -0.913
H 0.972 2.488 -1.760
H -1.345 2.014 -1.164
H -2.122 1.273 0.999
H -1.174 2.727 1.251
H 0.762 1.377 1.967
H -0.359 0.601 5.092
H 0.593 -1.068 2.186
H -1.042 -1.038 1.533
H 1.477 -0.193 0.047
H -0.368 -2.595 -0.231
H 1.289 -2.626 0.346
H 2.101 -1.880 -1.874
H 1.131 -3.332 -2.045
H 0.521 -1.623 -3.764
H -0.834 -1.966 -2.700
H 1.082 0.383 -2.446
H -0.571 0.492 -3.033
H -1.411 -0.352 -0.858

## O=C[C@@H]1C[C@@H](C(=O)O)C[C@H]2CCCC[C@H]21, C12H18O3

Rotational constants (GHz): 0.741, 0.583, 0.411

33
O=C[C@@H]1C[C@@H](C(=O)O)C[C@H]2CCCC[C@H]21 C12H18O3
O 1.164 1.194 3.410
C 1.291 0.362 2.543
C 0.731 0.503 1.150
C 0.517 1.972 0.799
C -0.075 2.152 -0.592
C 0.951 1.894 -1.670
O 2.110 1.611 -1.498
O 0.433 2.056 -2.907
C -1.354 1.319 -0.763
C -1.187 -0.148 -0.369
C -0.391 -0.966 -1.388
C -0.304 -2.433 -0.977
C 0.302 -2.574 0.416
C -0.493 -1.758 1.430
C -0.598 -0.278 1.044
H 1.834 -0.576 2.755
H 1.464 0.066 0.468
H -0.165 2.408 1.531
H 1.461 2.511 0.879
H -0.351 3.202 -0.732
H 1.158 1.896 -3.524
H -2.111 1.765 -0.114
H -1.719 1.397 -1.786
H -2.191 -0.587 -0.331
H -0.864 -0.872 -2.368
H 0.624 -0.574 -1.493
H -1.309 -2.866 -0.973
H 0.282 -2.994 -1.706
H 0.318 -3.622 0.717
H 1.343 -2.239 0.395
H -0.071 -1.869 2.430
H -1.508 -2.162 1.480
H -1.291 0.208 1.742

## O=C[C@@H]1C[C@H](C(=O)O)C[C@@H]2CCCC[C@@H]21, C12H18O3

Rotational constants (GHz): 0.736, 0.491, 0.340

33
O=C[C@@H]1C[C@H](C(=O)O)C[C@@H]2CCCC[C@@H]21 C12H18O3
O 2.315 -2.034 -2.194
C 1.412 -1.255 -2.378
C 1.042 -0.129 -1.450
C 1.946 -0.059 -0.230
C 1.540 1.127 0.655
C 2.430 1.165 1.869
O 2.124 0.821 2.981
O 3.667 1.615 1.566
C 0.071 1.041 1.048
C -0.831 0.970 -0.184
C -2.313 0.907 0.191
C -2.707 -0.435 0.802
C -2.332 -1.583 -0.128
C -0.845 -1.552 -0.466
C -0.452 -0.211 -1.090
H 0.776 -1.338 -3.281
H 1.172 0.791 -2.039
H 2.985 0.036 -0.543
H 1.874 -0.987 0.341
H 1.722 2.046 0.092
H 4.179 1.569 2.383
H -0.204 1.910 1.650
H -0.066 0.170 1.690
H -0.666 1.888 -0.759
H -2.550 1.723 0.877
H -2.908 1.068 -0.713
H -3.779 -0.446 1.004
H -2.207 -0.570 1.764
H -2.593 -2.541 0.324
H -2.911 -1.500 -1.053
H -0.266 -1.732 0.443
H -0.600 -2.367 -1.152
H -1.025 -0.108 -2.020